**Calculated enthalpies of isomers (gas phase, 298.15 K, from a machine-learned potential, ±1.2 kJ/mol)**

C12H18F4N4O2S

isomer,enthalpy above the lowest of these (kJ/mol)
CC[C@@]1(S(=O)(=O)Nc2nc[nH]n2)CC[C@@H](C(F)F)C[C@@H]1C(F)F,15.3
CC[C@@]1(S(=O)(=O)Nc2nc[nH]n2)CC[C@H](C(F)F)C[C@@H]1C(F)F,9.9
CC[C@@]1(S(=O)(=O)Nc2nc[nH]n2)CC[C@H](C(F)F)C[C@H]1C(F)F,9.5
CC[C@@]1(S(=O)(=O)Nc2nc[nH]n2)CC[C@@H](C(F)F)C[C@H]1C(F)F,0.0

C7H10F2O2

isomer,enthalpy above the lowest of these (kJ/mol)
C=C[C@@H](OC)O/C=C\C(F)F,2.0
C=C[C@@H](OC)O/C=C/C(F)F,0.0

C10H14O2

isomer,enthalpy above the lowest of these (kJ/mol)
CC(=O)C/C=C\C(=O)CC1CC1,1.2
CC(=O)C/C=C/C(=O)CC1CC1,0.0

C13H18F2N4O4S

isomer,enthalpy above the lowest of these (kJ/mol)
CO[C@@H](Oc1ncccn1)[C@@H]1C[C@@H]([N+](=O)[O-])SCC[C@@]1(N)C(F)F,25.7
CO[C@@H](Oc1ncccn1)[C@@H]1C[C@H]([N+](=O)[O-])SCC[C@]1(N)C(F)F,21.3
CO[C@@H](Oc1ncccn1)[C@H]1C[C@@H]([N+](=O)[O-])SCC[C@]1(N)C(F)F,4.0
CO[C@@H](Oc1ncccn1)[C@@H]1C[C@H]([N+](=O)[O-])SCC[C@@]1(N)C(F)F,0.0

C16H15NO

isomer,enthalpy above the lowest of these (kJ/mol)
COc1ccc(/C=C\C=C/c2ccncc2)cc1,18.9
COc1ccc(/C=C\C=C\c2ccncc2)cc1,9.9
COc1ccc(/C=C/C=C\c2ccncc2)cc1,9.8
COc1ccc(/C=C/C=C/c2ccncc2)cc1,0.0

C14H13ClF3NOS

isomer,enthalpy above the lowest of these (kJ/mol)
C=C(c1ccc([C@@H](O)Cl)c(/C=N\[C@@H]2CCS2)c1)C(F)(F)F,34.1
C=C(c1ccc([C@@H](O)Cl)c(/C=N\[C@H]2CCS2)c1)C(F)(F)F,31.9
C=C(c1ccc([C@@H](O)Cl)c(/C=N/[C@H]2CCS2)c1)C(F)(F)F,5.7
C=C(c1ccc([C@@H](O)Cl)c(/C=N/[C@@H]2CCS2)c1)C(F)(F)F,0.0

C16H26N2O2

isomer,enthalpy above the lowest of these (kJ/mol)
CC[C@@H]1CCC[C@@H](C(=O)Oc2[nH]cnc2C(C)(C)C)C1,3.1
CC[C@@H]1CCC[C@H](C(=O)Oc2[nH]cnc2C(C)(C)C)C1,0.0

C11H15NO

isomer,enthalpy above the lowest of these (kJ/mol)
C#CC[C@@H]1C=CCC[C@@H]1NC(C)=O,1.7
C#CC[C@@H]1C=CCC[C@H]1NC(C)=O,0.0